Electron affinities of radicals, computed (gas phase, 298.15 K, ±0.4 kcal/mol)

radical: anion, electron affinity (kcal/mol)
CCCOC([O])=O: CCCOC(=O)[O-], 83.9